Calculated conformers (gas phase, atoms numbered as in the SMILES, hydrogens last, ±0.4 kJ/mol):

C=C/C(O)=C/C(=O)Cc1ccncc1:

| conformer | shape | energy above the lowest (kJ/mol) |
| --- | --- | --- |
| 1 | C1-C2-C3-O4 1°; C2-C3-O4-H18 -180°; C3-C5-C6-O7 1°; C5-C6-C8-C9 80°; C6-C8-C9-C10 -119°; hydrogen bond O4-H···O7 1.66 Å | 0.0 |
| 2 | C1-C2-C3-O4 1°; C2-C3-O4-H18 -180°; C3-C5-C6-O7 0°; C5-C6-C8-C9 -85°; C6-C8-C9-C10 115°; hydrogen bond O4-H···O7 1.66 Å | 0.1 |
| 3 | C1-C2-C3-O4 0°; C2-C3-O4-H18 -180°; C3-C5-C6-O7 0°; C5-C6-C8-C9 63°; C6-C8-C9-C10 61°; hydrogen bond O4-H···O7 1.67 Å | 0.1 |
| 4 | C1-C2-C3-O4 -1°; C2-C3-O4-H18 180°; C3-C5-C6-O7 0°; C5-C6-C8-C9 -156°; C6-C8-C9-C10 107°; hydrogen bond O4-H···O7 1.66 Å | 3.4 |
| 5 | C1-C2-C3-O4 0°; C2-C3-O4-H18 180°; C3-C5-C6-O7 0°; C5-C6-C8-C9 -180°; C6-C8-C9-C10 86°; hydrogen bond O4-H···O7 1.67 Å | 3.6 |

C=C/C(O)=C\C(=O)Cc1ccncc1:

| conformer | shape | energy above the lowest (kJ/mol) |
| --- | --- | --- |
| 1 | C1-C2-C3-O4 0°; C2-C3-O4-H18 179°; C3-C5-C6-O7 -2°; C5-C6-C8-C9 63°; C6-C8-C9-C10 -119° | 0.0 |
| 2 | C1-C2-C3-O4 -13°; C2-C3-O4-H18 -12°; C3-C5-C6-O7 -1°; C5-C6-C8-C9 -71°; C6-C8-C9-C10 114° | 4.3 |
| 3 | C1-C2-C3-O4 -12°; C2-C3-O4-H18 -11°; C3-C5-C6-O7 2°; C5-C6-C8-C9 -71°; C6-C8-C9-C10 112° | 4.4 |
| 4 | C1-C2-C3-O4 12°; C2-C3-O4-H18 11°; C3-C5-C6-O7 1°; C5-C6-C8-C9 171°; C6-C8-C9-C10 63° | 7.2 |